# Enthalpies of isomers of C8H12FNO, calculated (gas phase, 298.15 K, from a machine-learned potential, ±0.9 kJ/mol)

isomer: relative enthalpy (kJ/mol)
C=C/C=C(/CF)C(=O)N(C)C: 0
C=C/C=C(\CF)C(=O)N(C)C: 7